Binding of pairs of molecules (calculated, gas phase, best geometry found, against the relaxed molecules far apart, ±0.4 kJ/mol)

| pair | interaction energy (kJ/mol) |
| --- | --- |
| Cl[C@@H]1C=CC1 with O=c1cc[nH]c(=O)[nH]1 | -26.6 |

22
Cl[C@@H]1C=CC1 and O=c1cc[nH]c(=O)[nH]1, interaction energy -26.6 kJ/mol
Cl -1.900 0.765 2.156
C -2.695 1.377 0.663
C -2.449 0.546 -0.564
C -1.814 1.536 -1.206
C -1.922 2.519 -0.057
H -3.724 1.586 0.936
H -2.709 -0.471 -0.814
H -1.386 1.614 -2.194
H -0.984 2.778 0.431
H -2.501 3.423 -0.240
O 4.195 -2.462 -0.289
C 3.132 -1.922 -0.070
C 2.719 -1.323 1.189
C 1.504 -0.757 1.285
N 0.632 -0.720 0.229
C 0.916 -1.257 -1.007
O 0.142 -1.226 -1.940
N 2.166 -1.832 -1.079
H 3.403 -1.352 2.019
H 1.137 -0.299 2.192
H -0.272 -0.286 0.329
H 2.409 -2.238 -1.969